## Reaction enthalpies from bond strengths, computed (gas phase, 298.15 K, bond dissociation enthalpies in kcal/mol, ±0.5 kcal/mol)

C=CC=CC=CC + ammonia (N) -> C=CN + C=CC=CC: ΔH 10.9 kcal/mol
  broken: C-C in C=CC=CC=CC 117.5, N-H in ammonia (N) 107.2
  formed: C-N in C=CN 102.1, C-H in C=CC=CC 111.7

C=CC=CC=CCC(=O)O + chloromethane (CCl) -> C=CC=CC=CCC(=O)OC + hydrogen chloride (Cl): ΔH 2.6 kcal/mol
  broken: O-H in C=CC=CC=CCC(=O)O 109.6, C-Cl in chloromethane (CCl) 83.6
  formed: O-C in C=CC=CC=CCC(=O)OC 87.6, H-Cl in hydrogen chloride (Cl) 103.0

C=CC=CC=CCCl + ammonia (N) -> C=CC=CN + C=CCCl: ΔH 11.3 kcal/mol
  broken: C-C in C=CC=CC=CCCl 119.0, N-H in ammonia (N) 107.2
  formed: C-N in C=CC=CN 103.3, C-H in C=CCCl 111.6